Torsional profiles, computed (gas phase, the rest relaxed at each angle, atoms numbered as in the SMILES, hydrogens last, ±0.1 kcal/mol)

**NC(=O)C=S**

N1-C2-C4-S5 angle (degrees)	torsional energy (kcal/mol)
0	0.0
30	0.7
60	2.9
90	5.2
120	6.2
150	5.6
180	5.1
210	5.6
240	6.2
270	5.2
300	2.9
330	0.7

**C[SiH2][S@@](C)=O**

C1-Si2-S3-C4 angle (degrees)	torsional energy (kcal/mol)
0	3.7
30	2.7
60	1.3
90	1.9
120	3.2
150	2.0
180	0.2
210	0.4
240	1.7
270	0.9
300	0.2
330	1.9